Calculated electron affinities of radicals (isolated molecules, 298.15 K, ±1.8 kJ/mol)

| radical | anion | electron affinity (kJ/mol) |
| --- | --- | --- |
| C=COCC=C[NH] | C=COCC=C[NH-] | 166.9 |